Computed molecules in contact (isolated molecules, best geometry found, against the relaxed molecules far apart, machine-learned potential, ±0.1 kcal/mol)

pair: binding energy (kcal/mol) | closest contact
- C=CCCCN with C#C: 4.0 | N···H 2.28 Å
- C[C@@](O)([SiH3])C#N with ClC(Cl)Cl: 4.9 | N···H 2.24 Å
- CSCCCBr with c1cc[nH]c1: 5.7 | H···N 2.59 Å